(CaO2H2)3 clusters (from a machine-learned potential, ±0.5 kcal/mol), calculated:

isomer  shape    neighbours per atom  relative energy (kcal/mol)
A       compact  2.4                  0
B       compact  2.5                  3
C       long     2.1                  6
D       compact  2.3                  8
E       compact  2.4                  15
F       compact  2.4                  16

Isomer A (Å):
H 1.510 -3.002 -1.100
H 0.529 1.554 2.693
O 0.896 1.199 1.888
Ca 1.167 -0.548 0.624
O 1.605 -2.088 -0.845
Ca 2.728 -0.484 -2.065
O 3.238 0.338 0.096
Ca 2.106 2.404 0.334
H 4.067 0.151 0.536
O 1.043 0.914 -1.166
H 0.255 1.150 -1.654
H 4.182 -0.614 -4.667
O 2.649 4.362 0.270
H 2.913 5.274 0.220
O 3.716 -0.587 -3.838

Neighbours:
Ca: 3 with 4 O
H: 6 with 1 O
O: 2 with 2 Ca and 1 H, 2 with 3 Ca and 1 H, 2 with 1 Ca and 1 H

Isomer B (Å):
15
Ca3H6O6
H       3.942     -1.592     -1.686
H       0.425     -0.251     -3.430
O       0.919     -1.040     -3.220
Ca      1.315     -2.867     -2.180
O       3.448     -2.161     -2.271
Ca      2.967     -1.345     -4.519
O       2.439     -4.782     -1.611
Ca      3.955     -4.141     -3.204
H       2.320     -5.513     -1.009
O       4.822     -2.924     -4.737
H       5.477     -2.692     -5.390
H       3.295      0.934     -6.448
O       2.021     -3.567     -4.196
H       1.551     -3.959     -4.928
O       3.198      0.214     -5.835

Neighbours:
Ca: 2 with 4 O, 1 with 5 O
H: 6 with 1 O
O: 3 with 2 Ca and 1 H, 2 with 3 Ca and 1 H, 1 with 1 Ca and 1 H

Isomer C (Å):
H 0.833 -0.494 0.830
H -3.859 1.743 0.013
O -3.092 1.255 -0.268
Ca -1.452 0.221 -0.869
O 0.464 -0.557 -0.048
Ca 4.035 -3.385 -2.832
O 2.000 -3.688 -1.983
Ca 1.297 -1.566 -1.865
H 1.545 -4.490 -1.735
O 3.342 -1.272 -2.725
H 3.781 -0.463 -2.978
H 6.422 -4.965 -3.662
O -0.632 -0.775 -2.682
H -0.995 -0.855 -3.562
O 5.662 -4.459 -3.397

Neighbours:
Ca: 2 with 3 O, 1 with 4 O
H: 6 with 1 O
O: 4 with 2 Ca and 1 H, 2 with 1 Ca and 1 H